# Bond strengths, computed (gas phase, 298.15 K, some bonds left out, from a machine-learned potential, ±1.9 kJ/mol)

## O=CC(Cl)CO

bond: radicals formed; bond dissociation enthalpy (kJ/mol)
- C-C: [CH]=O (formyl radical) + OC[CH]Cl; 339
- C-Cl: O=C[CH]CO + [Cl] (chlorine atom); 314
- C-C: O=C[CH]Cl + [CH2]O; 326
- C-O: [CH2]C(Cl)C=O + [OH] (hydroxyl radical); 399
- C-H: O=[C]C(Cl)CO + [H] (hydrogen atom); 381
- C-H: O=C[C](Cl)CO + [H] (hydrogen atom); 369
- O-H: [O]CC(Cl)C=O + [H] (hydrogen atom); 453

## O=CC(Cl)Cc1ccc(Cl)cc1

- C-C: [CH]=O (formyl radical) + Cl[CH]Cc1ccc(Cl)cc1; 333
- C-Cl: O=C[CH]Cc1ccc(Cl)cc1 + [Cl] (chlorine atom); 306
- C-C: O=C[CH]Cl + [CH2]c1ccc(Cl)cc1; 280
- C-C: [CH2]C(Cl)C=O + Clc1cc[c]cc1; 432
- C-Cl: O=CC(Cl)Cc1cc[c]cc1 + [Cl] (chlorine atom); 406
- C-H: O=[C]C(Cl)Cc1ccc(Cl)cc1 + [H] (hydrogen atom); 377
- C-H: O=C[C](Cl)Cc1ccc(Cl)cc1 + [H] (hydrogen atom); 356
- C-H: O=CC(Cl)[CH]c1ccc(Cl)cc1 + [H] (hydrogen atom); 368
- C-H: O=CC(Cl)Cc1[c]cc(Cl)cc1 + [H] (hydrogen atom); 471
- C-H: O=CC(Cl)Cc1c[c]c(Cl)cc1 + [H] (hydrogen atom); 479

## O=CC([SiH3])CBr

- C-C: [CH]=O (formyl radical) + [SiH3][CH]CBr; 329
- C-Si: O=C[CH]CBr + [SiH3]; 317
- C-C: O=C[CH][SiH3] + [CH2]Br; 336
- C-Br: [CH2]C([SiH3])C=O + [Br] (bromine atom); 283
- C-H: O=[C]C([SiH3])CBr + [H] (hydrogen atom); 375
- C-H: O=C[C]([SiH3])CBr + [H] (hydrogen atom); 372
- Si-H: O=CC([SiH2])CBr + [H] (hydrogen atom); 385
- C-H: O=CC([SiH3])[CH]Br + [H] (hydrogen atom); 406

## O=CC([SiH3])Cc1ccco1

- C-C: [CH]=O (formyl radical) + [SiH3][CH]Cc1ccco1; 343
- C-Si: O=C[CH]Cc1ccco1 + [SiH3]; 324
- C-C: O=C[CH][SiH3] + [CH2]c1ccco1; 279
- C-C: [CH2]C([SiH3])C=O + [c]1ccco1; 462
- C-H: O=[C]C([SiH3])Cc1ccco1 + [H] (hydrogen atom); 374
- C-H: O=C[C]([SiH3])Cc1ccco1 + [H] (hydrogen atom); 380
- Si-H: O=CC([SiH2])Cc1ccco1 + [H] (hydrogen atom); 385
- C-H: O=CC([SiH3])[CH]c1ccco1 + [H] (hydrogen atom); 348
- C-H: O=CC([SiH3])Cc1[c]cco1 + [H] (hydrogen atom); 503
- C-H: O=CC([SiH3])Cc1c[c]co1 + [H] (hydrogen atom); 502
- C-H: O=CC([SiH3])Cc1cc[c]o1 + [H] (hydrogen atom); 502